Relaxed molecules: calculated positions (Å); atoms in the order of the SMILES, hydrogens last

# N#CC[C@@H]1C=C[C@H]([C@H]2CO2)C=C1

23
N#CC[C@@H]1C=C[C@H]([C@H]2CO2)C=C1
N 0.292 0.704 -2.802
C 1.192 0.835 -2.088
C 2.307 0.982 -1.153
C 1.901 0.571 0.282
C 1.506 -0.874 0.319
C 0.272 -1.292 0.597
C -0.863 -0.369 0.926
C -1.937 -0.457 -0.137
C -3.045 -1.401 -0.008
O -3.233 -0.008 0.265
C -0.413 1.053 1.082
C 0.820 1.471 0.800
H 2.638 2.020 -1.167
H 3.134 0.363 -1.503
H 2.804 0.711 0.886
H 2.276 -1.598 0.078
H 0.050 -2.351 0.580
H -1.335 -0.695 1.860
H -1.637 -0.135 -1.129
H -3.090 -2.042 0.865
H -3.546 -1.764 -0.894
H -1.160 1.759 1.424
H 1.070 2.519 0.916

Angles: N1–C2–C3 178°, C2–C3–C4 111°, C3–C4–C5 110°, C3–C4–C12 111°, C5–C4–C12 112°, C4–C5–C6 123°, C5–C6–C7 124°, C6–C7–C8 110°, C6–C7–C11 112°, C8–C7–C11 110°, C7–C8–C9 121°, C7–C8–O10 115°, C9–C8–O10 59°, C8–C9–O10 59°, C8–O10–C9 61°, C7–C11–C12 124°, C4–C12–C11 124°

C7 [C@H]: H18, C8, C11 anticlockwise seen from C6

# CC(=O)c1ccc(CF)cc1

20
CC(=O)c1ccc(CF)cc1
C 2.060 1.453 2.246
C 1.619 0.061 1.872
O 2.049 -0.910 2.462
C 0.640 -0.104 0.755
C 0.225 -1.395 0.418
C -0.679 -1.590 -0.610
C -1.186 -0.501 -1.323
C -2.161 -0.754 -2.435
F -2.558 0.426 -3.032
C -0.778 0.784 -0.992
C 0.131 0.980 0.043
H 2.754 1.386 3.076
H 1.204 2.064 2.531
H 2.545 1.940 1.399
H 0.626 -2.227 0.977
H -0.997 -2.594 -0.863
H -3.056 -1.252 -2.059
H -1.710 -1.379 -3.207
H -1.169 1.625 -1.544
H 0.440 1.987 0.288

Angles: C1–C2–O3 121°, C1–C2–C4 119°, O3–C2–C4 120°, C2–C4–C5 118°, C2–C4–C11 122°, C5–C4–C11 119°, C4–C5–C6 120°, C5–C6–C7 120°, C6–C7–C8 119°, C6–C7–C10 120°, C8–C7–C10 122°, C7–C8–F9 111°, C7–C10–C11 120°, C4–C11–C10 121°

# CO[C@H]1CC[C@@H](SC)C1

23
CO[C@H]1CC[C@@H](SC)C1
C 1.568 -0.951 1.980
O 0.434 -0.795 1.158
C -0.070 0.534 1.147
C 0.799 1.466 0.301
C 0.458 1.043 -1.126
C -1.062 0.825 -1.084
S -1.705 -0.350 -2.298
C -0.866 -1.865 -1.807
C -1.396 0.499 0.394
H 1.800 -2.012 2.005
H 2.436 -0.411 1.595
H 1.364 -0.604 2.998
H -0.178 0.880 2.181
H 1.860 1.401 0.537
H 0.481 2.496 0.480
H 0.742 1.774 -1.880
H 0.968 0.108 -1.355
H -1.562 1.751 -1.369
H -1.008 -2.070 -0.748
H 0.199 -1.828 -2.025
H -1.316 -2.664 -2.389
H -2.079 1.248 0.796
H -1.869 -0.473 0.512

Angles: C1–O2–C3 113°, O2–C3–C4 112°, O2–C3–C9 107°, C4–C3–C9 104°, C3–C4–C5 103°, C4–C5–C6 104°, C5–C6–S7 115°, C5–C6–C9 106°, S7–C6–C9 115°, C6–S7–C8 101°, C3–C9–C6 106°

C6 [C@@H]: H18, S7, C9 clockwise seen from C5

# COC(=O)/C=C/C=C\C=C/CF

23
COC(=O)/C=C/C=C\C=C/CF
C -1.799 4.862 -1.157
O -2.074 3.459 -1.106
C -1.049 2.710 -0.661
O 0.017 3.171 -0.331
C -1.415 1.283 -0.639
C -0.526 0.363 -0.227
C -0.818 -1.051 -0.182
C 0.026 -2.026 0.223
C 1.384 -1.802 0.685
C 2.272 -2.718 1.101
C 2.160 -4.200 1.216
F 0.934 -4.703 0.824
H -0.967 5.060 -1.829
H -1.550 5.234 -0.167
H -2.708 5.324 -1.524
H -2.410 1.015 -0.965
H 0.447 0.723 0.081
H -1.810 -1.342 -0.506
H -0.331 -3.044 0.203
H 1.728 -0.776 0.699
H 3.248 -2.360 1.412
H 2.922 -4.679 0.599
H 2.322 -4.505 2.252

Angles: C1–O2–C3 114°, O2–C3–O4 123°, O2–C3–C5 111°, O4–C3–C5 126°, C3–C5–C6 120°, C5–C6–C7 123°, C6–C7–C8 126°, C7–C8–C9 125°, C8–C9–C10 128°, C9–C10–C11 131°, C10–C11–F12 114°

C5=C6 E: C3 and C7 on opposite sides
C7=C8 Z: C6 and C9 on the same side
C9=C10 Z: C8 and C11 on the same side

# C=C[C@H](OC/C=C/CC(C)=O)C(F)F

28
C=C[C@H](OC/C=C/CC(C)=O)C(F)F
C -1.314 3.276 2.125
C -0.795 2.124 2.539
C -1.158 0.790 1.947
O -2.000 0.898 0.824
C -1.287 1.050 -0.403
C -0.604 -0.215 -0.810
C 0.703 -0.296 -1.056
C 1.397 -1.547 -1.482
C 2.158 -1.396 -2.787
C 2.848 -2.635 -3.295
O 2.216 -0.340 -3.375
C -1.923 -0.057 2.945
F -2.051 -1.322 2.477
F -1.223 -0.133 4.108
H -1.023 4.211 2.582
H -2.039 3.305 1.324
H -0.073 2.102 3.345
H -0.248 0.231 1.700
H -2.049 1.328 -1.131
H -0.566 1.868 -0.328
H -1.234 -1.094 -0.894
H 1.317 0.593 -0.970
H 0.688 -2.373 -1.584
H 2.123 -1.865 -0.727
H 3.580 -2.976 -2.562
H 2.126 -3.440 -3.428
H 3.344 -2.422 -4.236
H -2.916 0.336 3.155

Angles: C1–C2–C3 123°, C2–C3–O4 113°, C2–C3–C12 111°, O4–C3–C12 105°, C3–O4–C5 113°, O4–C5–C6 112°, C5–C6–C7 123°, C6–C7–C8 124°, C7–C8–C9 113°, C8–C9–C10 116°, C8–C9–O11 122°, C10–C9–O11 122°, C3–C12–F13 110°, C3–C12–F14 110°, F13–C12–F14 107°

C3 [C@H]: H18, O4, C12 anticlockwise seen from C2
C6=C7 E: C5 and C8 on opposite sides

# CC(C)CC(=O)/N=C/P(C)C

27
CC(C)CC(=O)/N=C/P(C)C
C 0.878 2.896 2.810
C 0.534 1.456 2.455
C 1.675 0.519 2.831
C 0.212 1.350 0.971
C -0.393 0.034 0.562
O -0.869 -0.769 1.330
N -0.433 -0.147 -0.848
C -0.103 -1.304 -1.274
P -0.069 -1.730 -3.037
C -1.033 -3.291 -2.928
C -1.329 -0.562 -3.663
H 1.750 3.233 2.247
H 1.112 2.989 3.870
H 0.052 3.570 2.584
H -0.357 1.154 3.009
H 2.583 0.792 2.286
H 1.430 -0.516 2.600
H 1.895 0.584 3.897
H 1.104 1.523 0.361
H -0.505 2.119 0.667
H 0.231 -2.080 -0.574
H -0.460 -4.035 -2.375
H -1.999 -3.149 -2.445
H -1.190 -3.674 -3.936
H -2.247 -0.610 -3.080
H -1.540 -0.802 -4.705
H -0.932 0.449 -3.613

Angles: C1–C2–C3 111°, C1–C2–C4 110°, C3–C2–C4 111°, C2–C4–C5 114°, C4–C5–O6 125°, C4–C5–N7 113°, O6–C5–N7 122°, C5–N7–C8 116°, N7–C8–P9 123°, C8–P9–C10 98°, C8–P9–C11 100°, C10–P9–C11 102°

N7=C8 E: C5 and P9 on opposite sides